# Tautomeric equilibria, computed (isolated molecules, 298.15 K, ±0.02 eV)

tautomer A: tautomer B; ΔH (A to B) (eV); ΔG (A to B) (eV)
C=C(O)OC(C)C(F)(F)F: CC(=O)OC(C)C(F)(F)F; -1.209; -1.237
C=CCN=C(O)OCS: C=CCNC(=O)OCS; -0.924; -0.904
O=CC(=O)C(O)C(O)O: O=CC(O)C(O)C(=O)O; -0.747; -0.709
O=C(O)C(O)=C(O)CO: O=CC(O)C(O)C(=O)O; -0.078; -0.053
O=CC(O)C(=O)C(O)O: O=CC(O)C(O)C(=O)O; -0.733; -0.701
O=C(O)C(O)C(=O)CO: O=CC(O)C(O)C(=O)O; 0.137; 0.131
C#CCCC=C(C)O: C#CCCCC(C)=O; -0.453; -0.478
C#CCCCC(=C)O: C#CCCCC(C)=O; -0.520; -0.546
CC(O)=NC1=C(O)OC(C)C1: CC(=O)NC1CC(C)OC1=O; -1.573; -1.593
C=C(O)NC1CC(C)OC1=O: CC(=O)NC1CC(C)OC1=O; -1.083; -1.119
CC(=O)NC1=C(O)OC(C)C1: CC(=O)NC1CC(C)OC1=O; -0.911; -0.939
CC(O)=NC1CC(C)OC1=O: CC(=O)NC1CC(C)OC1=O; -0.500; -0.545
C=CC(OC(O)=CF)c1ccc(C#N)cc1: C=CC(OC(=O)CF)c1ccc(C#N)cc1; -1.121; -1.120
CC(=O)OCOC(O)C(N)=CN: CC(=O)OCOC(=O)C(N)CN; -0.696; -0.719
C=C(O)OCOC(O)=C(N)CN: CC(=O)OCOC(=O)C(N)CN; -2.002; -2.043
CC(=O)OCOC(O)C(=N)CN: CC(=O)OCOC(=O)C(N)CN; -0.839; -0.836
C=C(O)OCOC(O)C(N)C=N: CC(=O)OCOC(=O)C(N)CN; -1.883; -1.955
CC=C(SC=CCC)C(C)=O: C=CC(SC=CCC)C(C)=O; 0.198; 0.192
C=CC(SC=CCC)=C(C)O: C=CC(SC=CCC)C(C)=O; -0.083; -0.114
C=C(O)C(=CC)SC=CCC: C=CC(SC=CCC)C(C)=O; -0.275; -0.291
C=CC(SC=CCC)C(=C)O: C=CC(SC=CCC)C(C)=O; -0.470; -0.510